Calculated positions (bohr), displacements from the relaxed shape (bohr), forces (hartree/bohr, ±0.00018) and work on the way back, half of force times distance (hartree), distorted molecules. Atoms in the order of the SMILES, hydrogens last

C[S@](=O)C(=S)Cc1ccc(N)cc1

24
positions, displacements, forces, work
C 3.912 -3.612 -0.530 -0.025 0.021 -0.028 0.0225 -0.0221 0.0165 0.0007
S 1.510 -5.886 0.437 0.018 -0.049 0.029 -0.0166 0.0191 -0.0264 0.0010
O -0.418 -5.862 -1.659 -0.035 0.021 0.010 0.0141 -0.0069 0.0159 0.0002
C 0.306 -3.878 2.951 0.050 0.030 -0.031 -0.0079 -0.0117 -0.0002 0.0004
S 1.896 -3.820 5.536 0.046 -0.027 -0.044 0.0030 0.0036 0.0063 0.0001
C -2.191 -2.678 2.411 0.018 -0.051 -0.015 0.0015 0.0291 0.0046 0.0008
C -1.709 -0.181 0.977 -0.029 0.024 -0.015 0.0094 0.0066 0.0151 0.0002
C -0.782 1.990 2.275 0.000 0.074 0.002 -0.0074 -0.0232 -0.0033 0.0009
C -0.198 4.194 0.979 0.028 0.060 -0.011 -0.0157 -0.0346 -0.0001 0.0013
C -0.578 4.248 -1.622 -0.032 -0.030 0.004 0.0188 0.0456 0.0070 0.0010
N 0.129 6.464 -2.951 0.009 -0.002 -0.012 0.0156 0.0164 0.0592 0.0003
C -1.451 2.172 -2.854 -0.020 0.019 0.060 -0.0035 -0.0047 -0.0487 0.0015
C -1.977 -0.029 -1.628 0.012 0.030 -0.009 -0.0159 -0.0329 0.0104 0.0006
H 3.130 -1.829 -1.072 0.072 0.028 -0.019 -0.0096 0.0077 -0.0030 0.0002
H 4.872 -4.555 -2.112 -0.023 -0.052 -0.013 -0.0015 0.0060 0.0053 0.0002
H 5.201 -3.409 1.129 -0.022 -0.014 0.050 -0.0077 -0.0010 -0.0157 0.0003
H -3.398 -3.831 1.267 -0.026 0.042 -0.001 -0.0018 -0.0112 -0.0079 0.0002
H -3.173 -2.291 4.189 -0.015 -0.055 -0.017 0.0045 -0.0002 -0.0013 0.0000
H -0.548 1.809 4.313 -0.037 -0.023 0.014 0.0014 0.0054 -0.0040 0.0001
H 0.443 5.761 1.999 -0.024 -0.001 -0.016 0.0100 0.0230 0.0099 0.0002
H -0.735 6.652 -4.545 0.025 -0.028 0.065 -0.0200 0.0073 -0.0372 0.0016
H 0.068 8.148 -1.859 0.022 0.089 0.045 -0.0006 -0.0362 -0.0226 0.0021
H -1.636 2.206 -4.938 0.043 -0.026 0.005 -0.0001 0.0027 0.0148 0.0000
H -2.686 -1.701 -2.656 -0.061 0.006 -0.013 0.0075 0.0120 0.0053 0.0002

Sum of the work: 0.0141 hartree. Energy above the relaxed shape: 0.0142 hartree

COc1ccc([C@H]2CC[C@H]2B(O)O)cc1

30
positions, displacements, forces, work
C -7.202 -4.740 -0.737 0.052 0.105 -0.022 -0.0280 -0.0508 0.0386 0.0038
O -4.880 -5.226 -1.759 -0.042 0.101 -0.004 -0.0145 -0.0450 -0.0148 0.0019
C -3.167 -3.510 -1.699 -0.041 -0.093 -0.057 0.0755 0.0611 0.0001 0.0044
C -0.718 -4.089 -2.660 0.027 -0.144 -0.015 -0.0131 0.0689 0.0198 0.0053
C 1.153 -2.114 -2.659 0.029 -0.002 -0.053 -0.0673 -0.0190 0.0213 0.0015
C 0.734 0.230 -1.616 0.031 -0.058 -0.051 -0.0201 0.0116 0.0102 0.0009
C 2.822 2.093 -1.423 -0.016 -0.061 0.000 -0.0170 0.0314 0.0325 0.0008
C 2.095 4.952 -1.343 0.024 -0.026 0.006 -0.0518 -0.0291 0.0278 0.0002
C 2.543 5.073 1.561 0.011 0.046 0.033 0.0294 0.0014 -0.0161 0.0001
C 4.008 2.499 1.253 -0.045 -0.021 -0.010 0.0283 0.0138 0.0103 0.0008
B 3.978 0.533 3.488 0.098 -0.013 0.004 -0.0272 -0.0085 -0.0376 0.0014
O 4.841 1.238 5.701 0.031 -0.076 -0.067 0.0204 -0.0001 0.0575 0.0016
O 2.919 -1.810 3.351 0.026 0.018 0.004 -0.0066 -0.0096 -0.0146 0.0002
C -1.706 0.748 -0.604 -0.011 -0.030 -0.004 0.0427 0.0226 -0.0032 0.0006
C -3.526 -1.001 -0.672 0.077 0.038 -0.047 -0.0616 -0.0482 0.0095 0.0035
H -8.295 -6.552 -0.956 0.023 0.032 -0.025 0.0099 0.0192 0.0025 -0.0004
H -8.217 -3.324 -1.645 -0.007 -0.001 0.080 -0.0145 0.0300 -0.0183 0.0007
H -7.104 -4.359 1.318 0.018 0.004 0.033 0.0013 0.0012 -0.0090 0.0001
H -0.255 -5.790 -3.499 0.150 -0.002 -0.048 0.0030 -0.0347 -0.0129 -0.0006
H 2.871 -2.515 -3.401 -0.090 0.030 -0.004 0.0519 -0.0123 -0.0225 0.0025
H 4.125 1.736 -2.809 -0.082 0.059 0.077 0.0351 -0.0132 -0.0338 0.0031
H 0.188 5.374 -2.061 0.001 -0.073 -0.031 0.0038 0.0000 0.0059 0.0001
H 3.297 6.125 -2.257 -0.148 -0.010 0.094 0.0434 0.0307 -0.0327 0.0049
H 3.627 6.711 2.389 0.087 0.070 0.089 -0.0126 -0.0183 -0.0116 0.0017
H 0.849 4.810 2.544 0.051 0.042 -0.061 -0.0261 -0.0010 0.0189 0.0013
H 6.042 3.125 1.069 -0.001 0.117 0.067 -0.0170 -0.0105 -0.0047 0.0008
H 4.662 -0.114 6.966 0.048 -0.135 -0.059 0.0018 0.0166 -0.0152 0.0006
H 2.128 -2.120 1.718 -0.037 0.089 -0.008 0.0055 0.0003 0.0105 0.0001
H -2.066 2.570 0.289 0.050 -0.036 0.080 0.0002 -0.0053 -0.0036 0.0000
H -5.410 -0.591 0.251 0.020 -0.018 0.102 0.0253 -0.0033 -0.0148 0.0005

Sum of the work: 0.0425 hartree. Energy above the relaxed shape: 0.0415 hartree

ClC[C@H]1C[C@@H]1/C=C/c1ccco1

23
positions, displacements, forces, work
Cl 4.845 -4.767 5.301 0.015 -0.016 -0.012 -0.0029 -0.0024 0.0089 0.0001
C 6.112 -3.412 2.555 0.015 -0.030 0.074 -0.0061 0.0335 -0.0186 0.0012
C 4.271 -1.492 1.334 -0.049 0.004 -0.039 0.0251 -0.0164 0.0139 0.0009
C 4.299 -1.058 -1.498 -0.033 0.052 -0.051 -0.0184 -0.0186 0.0392 0.0012
C 2.107 -2.415 -0.212 -0.030 -0.002 -0.002 0.0012 -0.0046 -0.0036 0.0000
C -0.376 -1.172 0.057 -0.017 0.013 0.014 -0.0062 -0.0015 -0.0053 0.0000
C -1.155 0.795 -1.397 0.000 0.024 -0.047 0.0144 -0.0317 0.0218 0.0009
C -3.534 1.916 -1.006 0.032 -0.097 0.040 -0.0498 0.0688 -0.0334 0.0048
C -4.712 4.010 -2.333 -0.059 0.028 -0.030 0.0355 -0.0467 0.0215 0.0020
C -7.094 4.385 -1.178 -0.030 -0.004 -0.021 0.0129 0.0041 -0.0068 0.0001
C -7.257 2.702 0.706 0.002 0.061 0.003 0.0108 -0.0245 0.0133 0.0007
O -5.137 1.156 0.853 0.016 -0.021 0.050 -0.0081 0.0125 -0.0074 0.0004
H 7.962 -2.556 2.967 0.068 -0.017 -0.038 -0.0099 -0.0012 0.0030 0.0004
H 6.425 -4.874 1.229 -0.006 0.063 0.048 0.0035 -0.0191 -0.0120 0.0009
H 3.956 0.094 2.540 -0.002 -0.064 0.024 -0.0049 0.0108 0.0020 0.0003
H 5.519 -2.168 -2.552 -0.088 0.088 0.007 0.0217 -0.0195 -0.0188 0.0019
H 4.117 0.806 -2.099 0.039 0.011 0.031 -0.0070 0.0266 -0.0094 0.0001
H 2.054 -4.493 -0.361 -0.019 -0.045 0.069 0.0003 0.0121 -0.0036 0.0004
H -1.658 -2.007 1.479 -0.062 -0.069 -0.014 0.0075 0.0092 -0.0083 0.0005
H 0.041 1.491 -2.890 0.013 -0.046 -0.058 -0.0012 0.0038 -0.0014 0.0001
H -3.819 5.013 -3.872 0.008 0.012 -0.017 -0.0040 -0.0009 0.0019 0.0000
H -8.438 5.790 -1.668 0.018 0.005 -0.019 -0.0089 0.0059 -0.0010 0.0001
H -8.664 2.262 2.076 0.041 0.056 0.015 -0.0056 0.0000 0.0041 0.0001

Sum of the work: 0.0171 hartree. Energy above the relaxed shape: 0.0175 hartree

CC(=O)NC[C@H](O)CN=[N+]=[N-]

21
positions, displacements, forces, work
C 1.809 4.490 -2.484 -0.284 -0.160 -0.020 0.0846 0.0629 0.0109 0.0172
C 2.478 1.933 -1.460 0.063 -0.102 -0.068 -0.0061 0.0282 -0.0563 -0.0003
O 3.827 0.513 -2.720 0.178 0.095 -0.216 -0.0027 -0.0103 0.0154 0.0024
N 1.313 1.438 0.631 0.042 -0.130 -0.207 -0.0414 0.0476 0.0685 0.0111
C 1.803 -0.757 2.125 0.252 0.051 -0.067 -0.2279 -0.0057 -0.0050 0.0287
C 0.241 -3.143 0.985 0.011 -0.069 0.008 0.0284 0.0146 -0.0700 0.0006
O 1.518 -4.344 -1.149 -0.108 -0.184 -0.143 0.0541 0.0799 -0.0210 0.0088
C -2.291 -2.674 -0.193 0.108 -0.262 -0.221 0.0207 0.1402 0.0688 0.0249
N -3.921 -1.137 1.821 -0.089 0.107 -0.301 0.2467 -0.0290 0.0208 0.0157
N -6.012 -1.223 1.717 0.077 -0.310 0.063 -0.1915 0.0320 -0.0203 0.0130
N -8.065 -0.620 1.598 0.120 -0.094 0.179 -0.0481 -0.0149 0.0028 0.0019
H 0.923 6.082 -1.400 -0.106 0.176 -0.167 -0.0012 -0.0281 -0.0003 0.0024
H 1.195 4.537 -4.356 0.054 0.036 -0.077 -0.0169 -0.0094 -0.0282 -0.0005
H 3.917 5.389 -2.770 -0.042 -0.053 0.031 -0.0460 -0.0191 0.0057 -0.0016
H 0.132 3.057 1.413 -0.053 0.137 -0.192 0.0434 -0.0642 -0.0245 0.0032
H 3.479 -1.317 2.377 -0.076 -0.061 0.017 0.1354 -0.0320 0.0243 0.0040
H 0.427 -0.561 3.793 -0.353 -0.051 -0.278 0.0399 0.0046 -0.0083 0.0060
H 0.072 -4.636 2.204 0.022 -0.123 -0.241 -0.0017 -0.0287 0.0465 0.0039
H 2.634 -2.693 -1.947 0.095 0.109 -0.108 -0.0400 -0.0663 0.0225 0.0067
H -3.421 -4.061 -0.618 -0.095 0.067 0.015 -0.0460 -0.0872 -0.0313 0.0010
H -2.365 -1.062 -1.463 -0.119 0.031 0.089 0.0160 -0.0150 -0.0211 0.0021

Sum of the work: 0.1510 hartree. Energy above the relaxed shape: 0.1586 hartree